Conformers (calculated, isolated molecules, atoms numbered as in the SMILES, hydrogens last, from a machine-learned potential, ±0.1 kcal/mol):

Cc1ccc2c(c1)CCC[C@@H]2NC(=O)NC1CCCCC1

| conformer | shape | ΔE (kcal/mol) |
| --- | --- | --- |
| 1 | C10-C11-N12-C13 147°; C11-N12-C13-O14 -15°; N12-C13-N15-C16 172°; C13-N15-C16-C17 82°; N15 on C16 equatorial | 0.00 |
| 2 | C10-C11-N12-C13 81°; C11-N12-C13-O14 13°; N12-C13-N15-C16 -166°; C13-N15-C16-C17 -164°; N15 on C16 axial | 0.63 |
| 3 | C10-C11-N12-C13 91°; C11-N12-C13-O14 164°; N12-C13-N15-C16 -168°; C13-N15-C16-C17 76°; N15 on C16 equatorial | 0.80 |
| 4 | C10-C11-N12-C13 63°; C11-N12-C13-O14 -159°; N12-C13-N15-C16 168°; C13-N15-C16-C17 162°; N15 on C16 equatorial | 0.98 |
| 5 | C10-C11-N12-C13 77°; C11-N12-C13-O14 13°; N12-C13-N15-C16 -20°; C13-N15-C16-C17 -64°; N15 on C16 axial | 1.40 |

Cc1ccc2c(c1)CN(C(F)F)CC2

| conformer | shape | ΔE (kcal/mol) |
| --- | --- | --- |
| 1 | C8-N9-C10-F11 -72° | 0.00 |
| 2 | C8-N9-C10-F11 59° | 0.06 |
| 3 | C8-N9-C10-F11 63° | 1.26 |
| 4 | C8-N9-C10-F11 -176° | 2.31 |
| 5 | C8-N9-C10-F11 -178° | 3.30 |

Cc1ccc2c(c1)N[C@@](B(O)O)([N+](=O)[O-])[C@@H](/C=N/O)C[C@@H]2F

| conformer | shape | ΔE (kcal/mol) |
| --- | --- | --- |
| 1 | N8-C9-B10-O11 -29°; C9-B10-O11-H30 0°; C9-B10-O12-H31 -3°; N8-C9-N13-O14 -3°; C9-C16-C17-N18 150°; hydrogen bond O12-H···O15 2.01 Å | 0.00 |
| 2 | N8-C9-B10-O11 38°; C9-B10-O11-H30 179°; C9-B10-O12-H31 -12°; N8-C9-N13-O14 30°; C9-C16-C17-N18 -93°; hydrogen bond O12-H···N18 1.96 Å | 1.83 |
| 3 | N8-C9-B10-O11 -26°; C9-B10-O11-H30 -179°; C9-B10-O12-H31 177°; N8-C9-N13-O14 135°; C9-C16-C17-N18 -109° | 4.01 |
| 4 | N8-C9-B10-O11 72°; C9-B10-O11-H30 8°; C9-B10-O12-H31 177°; N8-C9-N13-O14 -30°; C9-C16-C17-N18 -153°; hydrogen bond O11-H···O14 2.21 Å | 4.57 |
| 5 | N8-C9-B10-O11 41°; C9-B10-O11-H30 178°; C9-B10-O12-H31 177°; N8-C9-N13-O14 35°; C9-C16-C17-N18 116° | 7.80 |

Cc1ccc2c(c1)N[C@@](B(O)O)([N+](=O)[O-])[C@@H](/C=N/O)C[C@H]2F

| conformer | shape | ΔE (kcal/mol) |
| --- | --- | --- |
| 1 | N8-C9-B10-O11 64°; C9-B10-O11-H30 13°; C9-B10-O12-H31 -19°; N8-C9-N13-O14 135°; C9-C16-C17-N18 -94°; hydrogen bond O11-H···O15 2.02 Å; hydrogen bond O12-H···N18 1.96 Å | 0.00 |
| 2 | N8-C9-B10-O11 155°; C9-B10-O11-H30 5°; C9-B10-O12-H31 180°; N8-C9-N13-O14 161°; C9-C16-C17-N18 -94°; hydrogen bond O11-H···O14 2.24 Å | 0.46 |
| 3 | N8-C9-B10-O11 -24°; C9-B10-O11-H30 -179°; C9-B10-O12-H31 178°; N8-C9-N13-O14 -52°; C9-C16-C17-N18 -109° | 3.66 |
| 4 | N8-C9-B10-O11 159°; C9-B10-O11-H30 179°; C9-B10-O12-H31 -180°; N8-C9-N13-O14 -53°; C9-C16-C17-N18 -112° | 3.67 |

Cc1ccc2c(c1)N[C@@](B(O)O)([N+](=O)[O-])[C@@H](/C=N\O)C[C@H]2F

| conformer | shape | ΔE (kcal/mol) |
| --- | --- | --- |
| 1 | N8-C9-B10-O11 -103°; C9-B10-O11-H30 -11°; C9-B10-O12-H31 11°; N8-C9-N13-O14 -49°; C9-C16-C17-N18 -110°; hydrogen bond O11-H···O19 1.84 Å; hydrogen bond O12-H···O14 1.97 Å | 0.00 |
| 2 | N8-C9-B10-O11 79°; C9-B10-O11-H30 6°; C9-B10-O12-H31 177°; N8-C9-N13-O14 123°; C9-C16-C17-N18 -148°; hydrogen bond O11-H···O15 1.93 Å | 0.98 |
| 3 | N8-C9-B10-O11 39°; C9-B10-O11-H30 178°; C9-B10-O12-H31 178°; N8-C9-N13-O14 -145°; C9-C16-C17-N18 -162° | 9.89 |
| 4 | N8-C9-B10-O11 -135°; C9-B10-O11-H30 178°; C9-B10-O12-H31 177°; N8-C9-N13-O14 -145°; C9-C16-C17-N18 -162° | 9.91 |
| 5 | N8-C9-B10-O11 141°; C9-B10-O11-H30 177°; C9-B10-O12-H31 -179°; N8-C9-N13-O14 -31°; C9-C16-C17-N18 -91° | 10.43 |

Cc1ccc2c(c1)NCCCC2

| conformer | shape | ΔE (kcal/mol) |
| --- | --- | --- |
| 1 | differs in other angles | 0.00 |
| 2 | differs in other angles | 2.09 |